A distorted molecule, calculated positions (Å) and forces (eV/Å, ±0.009). Atoms in the order of the SMILES, hydrogens last

## C=CCC(=O)N(C)COC(C)=O

Energy above the relaxed shape: 4.452 eV

{"atoms": ["C", "C", "C", "C", "O", "N", "C", "C", "O", "C", "C", "O", "H", "H", "H", "H", "H", "H", "H", "H", "H", "H", "H", "H", "H"],
 "positions": [[-1.033, -2.129, 2.204], [-1.686, -2.015, 0.942], [-1.875, -0.864, 0.155], [-1.448, 0.348, 0.951], [-2.451, 1.061, 1.284], [-0.277, 0.8, 0.945], [0.089, 2.078, 1.408], [0.661, 0.053, 0.155], [0.876, 0.682, -1.221], [1.914, 0.09, -1.897], [1.914, 0.7, -3.211], [2.647, -0.753, -1.254], [-0.984, -1.21, 2.691], [-1.187, -3.106, 2.707], [-1.848, -3.036, 0.376], [-1.377, -0.864, -0.86], [-3.047, -0.77, -0.183], [1.031, 1.965, 2.102], [0.289, 2.793, 0.746], [-0.815, 2.492, 2.178], [0.539, -0.894, 0.198], [1.842, 0.22, 0.679], [2.803, 0.364, -3.774], [0.977, 0.267, -3.782], [1.834, 1.727, -3.096]],
 "forces": [[-3.596, -1.315, -3.829], [2.463, -5.982, 2.095], [-1.814, 1.857, -2.451], [-9.706, 1.805, -1.499], [1.974, -1.079, 0.764], [5.653, -0.317, -1.996], [-1.049, -0.666, 7.736], [6.45, 8.518, 1.517], [-0.775, -1.75, 1.692], [1.243, -2.581, 5.359], [-0.21, -3.483, -2.914], [-2.476, 3.08, -3.729], [0.696, 1.13, 1.437], [0.792, 0.951, -0.222], [-0.034, 1.939, 1.295], [-0.189, -0.348, 1.055], [2.779, 0.094, 1.244], [-1.636, 0.185, -1.341], [0.541, 2.51, -3.168], [2.455, -1.246, -2.376], [-1.224, -6.244, -0.56], [-3.511, -0.484, -1.335], [-0.439, 0.507, 0.222], [1.757, 1.061, 1.101], [-0.145, 1.858, -0.097]]}

Bond to hydrogen, length, relaxed length, force on H away from its neighbour:
C1–H13 1.041 1.081 1.702
C1–H14 1.110 1.081 -1.048
C2–H15 1.179 1.084 -2.297
C3–H16 1.131 1.092 -1.030
C3–H17 1.223 1.090 -2.999
C7–H18 1.175 1.089 -2.121
C7–H19 0.995 1.091 4.021
C7–H20 1.258 1.084 -3.630
C8–H21 0.956 1.084 6.318
C8–H22 1.303 1.088 -3.782
C11–H23 1.105 1.084 -0.621
C11–H24 1.180 1.088 -2.318
C11–H25 1.037 1.088 1.841